**Conformers of N#CC[C@@H]1C[N@@]1CN, calculated (gas phase, atoms numbered as in the SMILES, hydrogens last, ±0.004 eV)**

conformer,shape,ΔE (eV)
1,C2-C3-C4-C5 150°; C5-N6-C7-N8 155°; N6-C7-N8-H16 56°,0.000
2,C2-C3-C4-C5 -90°; C5-N6-C7-N8 -89°; N6-C7-N8-H16 -55°,0.031
3,C2-C3-C4-C5 -88°; C5-N6-C7-N8 156°; N6-C7-N8-H16 -63°,0.032
4,C2-C3-C4-C5 152°; C5-N6-C7-N8 -89°; N6-C7-N8-H16 63°,0.033
5,C2-C3-C4-C5 -87°; C5-N6-C7-N8 150°; N6-C7-N8-H16 -175°,0.073